## Vibrations of CC(=O)N[C@H]1[C@@H](C)C[C@@H](O)C[C@H]1NC(=O)n1nnnc1C, C12H20N6O3 (calculated, gas phase, harmonic)

Vibrational wavenumbers, cm⁻¹: 25, 31, 42, 48, 64, 79, 95, 110, 148, 154, 160, 169, 188, 196, 215, 226, 243, 278, 281, 291, 295, 315, 394, 411, 427, 444, 452, 466, 486, 502, 572, 593, 617, 631, 662, 678, 696, 711, 724, 780, 860, 876, 884, 927, 942, 959, 986, 993, 1008, 1019, 1021, 1047, 1062, 1076, 1078, 1079, 1098, 1104, 1115, 1144, 1158, 1179, 1185, 1220, 1226, 1244, 1269, 1282, 1301, 1305, 1317, 1324, 1343, 1365, 1371, 1389, 1397, 1405, 1410, 1419, 1422, 1424, 1439, 1447, 1479, 1485, 1491, 1496, 1498, 1504, 1505, 1509, 1546, 1561, 1574, 1732, 1787, 2982, 3017, 3026, 3033, 3038, 3047, 3058, 3068, 3070, 3088, 3102, 3111, 3120, 3146, 3146, 3148, 3170, 3446, 3650, 3837
Zero-point energy: 213.7 kcal/mol
Entropy at 298.15 K (vibrations below 60 cm^-1 counted as 60): 630.6 J/(mol K)
Rotational constants (GHz): 0.473, 0.194, 0.152